Proton affinities, calculated (isolated molecules, 298.15 K, ±1.9 kJ/mol)

**CC(=O)CC=CCCO**

ion formed	atom	proton affinity (kJ/mol)
CC(=[OH+])CC=CCCO	O	903.2

**CC(=O)CC=CCO**

ion formed	atom	proton affinity (kJ/mol)
CC(=[OH+])CC=CCO	O	855.3

**CC(=O)CC=CF**

ion formed	atom	proton affinity (kJ/mol)
CC(=[OH+])CC=CF	O	819.0

**CC(=O)CC=CO**

ion formed	atom	proton affinity (kJ/mol)
CC(=[OH+])CC=CO	O	860.2